Computed positions (Å), relaxed molecules. Atoms in the order of the SMILES, hydrogens last

**C#C/C=C\C=C\NC(C)=O**

atom x y z
C1 -4.405 0.411 -0.451
C2 -3.509 0.877 -1.116
C3 -2.462 1.432 -1.902
C4 -1.153 1.223 -1.651
C5 -0.645 0.417 -0.570
C6 0.672 0.246 -0.373
N7 1.201 -0.523 0.652
C8 2.555 -0.679 0.838
C9 2.943 -1.516 2.029
O10 3.371 -0.158 0.107
H11 -5.195 0.003 0.130
H12 -2.754 2.052 -2.739
H13 -0.426 1.689 -2.305
H14 -1.365 -0.056 0.088
H15 1.425 0.698 -1.002
H16 0.571 -0.981 1.286
H17 2.129 -2.141 2.392
H18 3.260 -0.852 2.832
H19 3.788 -2.140 1.754

Bonds of each atom but hydrogen, with their lengths:
C1: C2 1.209, H11 1.062
C2: C1 1.209, C3 1.422
C3: C2 1.422, C4 1.349, H12 1.082
C4: C3 1.349, C5 1.441, H13 1.083
C5: C4 1.441, C6 1.343, H14 1.084
C6: C5 1.343, N7 1.386, H15 1.080
N7: C6 1.386, C8 1.376, H16 1.004
C8: N7 1.376, C9 1.507, O10 1.213
C9: C8 1.507, H17 1.089, H18 1.089, H19 1.086
O10: C8 1.213

Angles: C1–C2–C3 180°, C2–C3–C4 123°, C3–C4–C5 125°, C4–C5–C6 122°, C5–C6–N7 124°, C6–N7–C8 123°, N7–C8–C9 115°, N7–C8–O10 122°, C9–C8–O10 123°

**C=CC[C@@H]1NC(=O)[C@@H]1CF**

atom x y z
C1 -2.035 2.309 0.259
C2 -1.210 1.803 -0.657
C3 0.047 1.055 -0.336
C4 -0.101 -0.412 -0.709
N5 -1.043 -1.157 0.132
C6 -0.132 -2.051 0.611
O7 -0.197 -2.956 1.400
C8 0.989 -1.420 -0.241
C9 2.163 -0.917 0.548
F10 3.018 -0.209 -0.289
H11 -1.812 2.232 1.315
H12 -2.943 2.822 -0.023
H13 -1.462 1.899 -1.708
H14 0.893 1.468 -0.887
H15 0.261 1.143 0.730
H16 -0.327 -0.507 -1.772
H17 -2.019 -1.017 0.338
H18 1.325 -2.084 -1.036
H19 1.863 -0.249 1.354
H20 2.718 -1.753 0.970

Bonds of each atom but hydrogen, with their lengths:
C1: C2 1.333, H11 1.082, H12 1.080
C2: C1 1.333, C3 1.498, H13 1.085
C3: C2 1.498, C4 1.521, H14 1.091, H15 1.091
C4: C3 1.521, N5 1.466, C8 1.557, H16 1.091
N5: C4 1.466, C6 1.363, H17 1.007
C6: N5 1.363, O7 1.202, C8 1.543
O7: C6 1.202
C8: C4 1.557, C6 1.543, C9 1.501, H18 1.089
C9: C8 1.501, F10 1.390, H19 1.089, H20 1.089
F10: C9 1.390

Angles: C1–C2–C3 124°, C2–C3–C4 110°, C3–C4–N5 114°, C3–C4–C8 119°, N5–C4–C8 87°, C4–N5–C6 96°, N5–C6–O7 133°, N5–C6–C8 91°, O7–C6–C8 135°, C4–C8–C6 86°, C4–C8–C9 119°, C6–C8–C9 115°, C8–C9–F10 110°